# Computed bond lengths and angles of OCC[C@H]1NCCC[C@@H]1O (isolated molecules, atoms numbered as in the SMILES, hydrogens last)

bond: length (Å)
O1-C2: 1.415
C2-C3: 1.521
C3-C4: 1.522
C4-N5: 1.469
N5-C6: 1.461
C6-C7: 1.524
C7-C8: 1.524
C8-C9: 1.521
C9-O10: 1.421
C9-C4: 1.526

angle: value (degrees)
O1-C2-C3: 113.3
C2-C3-C4: 113.2
C3-C4-N5: 110.1
C3-C4-C9: 112.4
N5-C4-C9: 111.4
C4-N5-C6: 112.9
N5-C6-C7: 113.1
C6-C7-C8: 109.8
C7-C8-C9: 111.0
C8-C9-O10: 111.5
C8-C9-C4: 110.8
O10-C9-C4: 107.4